Binding of pairs of molecules (computed, isolated molecules, best geometry found, against the relaxed molecules far apart, machine-learned potential, ±0.1 kcal/mol):

pair: binding energy (kcal/mol)
- aniline (Nc1ccccc1) with [SiH4]: 2.9
- C#CCCCC with furan (c1ccoc1): 4.1
- NC(=O)C#[N+][O-] with pyrrole (c1cc[nH]c1): 9.5

19
Nc1ccccc1 and [SiH4], binding energy 2.9 kcal/mol
N -0.8176 2.3412 0.0781
C -0.5112 1.1015 -0.4864
C 0.8151 0.7500 -0.7461
C 1.1152 -0.4647 -1.3497
C 0.1028 -1.3486 -1.7058
C -1.2190 -0.9972 -1.4526
C -1.5271 0.2149 -0.8497
H -1.7020 2.3663 0.5577
H -0.0839 2.7225 0.6521
H 1.6098 1.4330 -0.4740
H 2.1489 -0.7213 -1.5362
H 0.3393 -2.2940 -2.1713
H -2.0191 -1.6726 -1.7218
H -2.5590 0.4793 -0.6568
Si 0.8590 -0.7849 2.3625
H 0.6183 0.6676 2.4706
H 2.2130 -1.0182 1.8297
H -0.1511 -1.4009 1.4867
H 0.7685 -1.3739 3.7132

25
C#CCCCC and c1ccoc1, binding energy 4.1 kcal/mol
C -3.6368 0.3599 -0.8481
C -2.7923 0.2951 0.0107
C -1.7487 0.1905 1.0287
C -0.6919 -0.8587 0.6826
C 0.3869 -0.9540 1.7501
C 1.4678 -1.9596 1.3826
H -4.3864 0.4155 -1.5973
H -1.2665 1.1629 1.1450
H -2.2111 -0.0526 1.9876
H -1.1766 -1.8295 0.5564
H -0.2383 -0.6062 -0.2780
H -0.0684 -1.2300 2.7049
H 0.8348 0.0327 1.8938
H 2.2336 -2.0255 2.1544
H 1.9522 -1.6750 0.4479
H 1.0423 -2.9544 1.2472
C 0.7920 1.0121 -2.5050
C 2.0342 0.8401 -1.8113
C 1.8839 1.4606 -0.6165
O 0.6429 2.0071 -0.5124
C -0.0075 1.7218 -1.6731
H 0.5306 0.6505 -3.4830
H 2.9143 0.3280 -2.1566
H 2.5322 1.6033 0.2277
H -1.0230 2.0657 -1.7384

18
NC(=O)C#[N+][O-] and c1cc[nH]c1, binding energy 9.5 kcal/mol
N -2.0294 -0.1182 0.7026
C -2.4158 1.0134 0.0855
O -3.5437 1.4448 0.0221
C -1.2873 1.7279 -0.5385
N -0.3943 2.2259 -1.0837
O 0.5635 2.7233 -1.6321
H -2.7431 -0.6837 1.1256
H -1.0730 -0.4417 0.6847
C 0.8804 -1.9101 -0.0073
C 1.1916 -1.1955 1.1836
C 1.6328 0.0525 0.8056
N 1.6086 0.1098 -0.5591
C 1.1437 -1.0712 -1.0654
H 0.5230 -2.9222 -0.0805
H 1.1238 -1.5588 2.1942
H 1.9711 0.8892 1.3896
H 1.8026 0.9355 -1.1016
H 1.0454 -1.2209 -2.1252